**Conformers of CC(C)C[C@H]1C[C@H](CS[C@H]2[C@H]3CCN[C@H](C(F)(F)F)C[C@H]32)ON1 (calculated, gas phase, atoms numbered as in the SMILES, hydrogens last, from a machine-learned potential, ±0.4 kJ/mol)**

conformer	shape	ΔE (kJ/mol)
1	C1-C2-C4-C5 -60°; C2-C4-C5-C6 95°; C6-C7-C8-S9 -63°; C7-C8-S9-C10 -87°; C8-S9-C10-C11 -151°	0.00
2	C1-C2-C4-C5 178°; C2-C4-C5-C6 64°; C6-C7-C8-S9 -51°; C7-C8-S9-C10 -152°; C8-S9-C10-C11 72°	1.92
3	C1-C2-C4-C5 178°; C2-C4-C5-C6 87°; C6-C7-C8-S9 -51°; C7-C8-S9-C10 -82°; C8-S9-C10-C11 -147°	3.56
4	C1-C2-C4-C5 178°; C2-C4-C5-C6 -177°; C6-C7-C8-S9 81°; C7-C8-S9-C10 -69°; C8-S9-C10-C11 -141°	5.46
5	C1-C2-C4-C5 -61°; C2-C4-C5-C6 -171°; C6-C7-C8-S9 65°; C7-C8-S9-C10 173°; C8-S9-C10-C11 76°	9.42